Conformers (computed, gas phase, atoms numbered as in the SMILES, hydrogens last, ±0.4 kJ/mol)

CC(C)[C@H]1C[C@H](CCc2nnn[nH]2)[C@@H](C(=O)[C@H]2COC[C@H](N)C2)C1

{"conformer": "1", "shape": "C1-C2-C4-C5 176°; C5-C6-C7-C8 178°; C6-C7-C8-C9 -60°; C7-C8-C9-N10 -64°; C6-C14-C15-O16 -89°; C15 on C17 equatorial; N22 on C21 axial; hydrogen bond N13-H···O16 2.03 Å", "delta_e_kj_per_mol": 0.00}
{"conformer": "2", "shape": "C1-C2-C4-C5 73°; C5-C6-C7-C8 79°; C6-C7-C8-C9 67°; C7-C8-C9-N10 -171°; C6-C14-C15-O16 -4°; hydrogen bond N13-H···O16 1.89 Å", "delta_e_kj_per_mol": 20.69}
{"conformer": "3", "shape": "C1-C2-C4-C5 59°; C5-C6-C7-C8 -179°; C6-C7-C8-C9 177°; C7-C8-C9-N10 -87°; C6-C14-C15-O16 19°; C15 on C17 equatorial; N22 on C21 axial", "delta_e_kj_per_mol": 23.54}
{"conformer": "4", "shape": "C1-C2-C4-C5 -61°; C5-C6-C7-C8 72°; C6-C7-C8-C9 -177°; C7-C8-C9-N10 131°; C6-C14-C15-O16 -78°; C15 on C17 equatorial; N22 on C21 axial", "delta_e_kj_per_mol": 25.55}
{"conformer": "5", "shape": "C1-C2-C4-C5 63°; C5-C6-C7-C8 75°; C6-C7-C8-C9 67°; C7-C8-C9-N10 -173°; C6-C14-C15-O16 4°; hydrogen bond N13-H···O16 1.92 Å", "delta_e_kj_per_mol": 26.57}

CC[C@H]1Cc2ccccc2[C@@](CC)(C(C)=O)[C@H]1NN

{"conformer": "1", "shape": "C1-C2-C3-C4 62°; C10-C11-C12-C13 63°; C10-C11-C14-C15 -163°; C11-C17-N18-N19 -87°; C17-N18-N19-H42 101°", "delta_e_kj_per_mol": 0.00}
{"conformer": "2", "shape": "C1-C2-C3-C4 62°; C10-C11-C12-C13 -157°; C10-C11-C14-C15 -154°; C11-C17-N18-N19 -87°; C17-N18-N19-H42 103°", "delta_e_kj_per_mol": 5.97}
{"conformer": "3", "shape": "C1-C2-C3-C4 69°; C10-C11-C12-C13 -165°; C10-C11-C14-C15 42°; C11-C17-N18-N19 -84°; C17-N18-N19-H42 -81°", "delta_e_kj_per_mol": 9.32}
{"conformer": "4", "shape": "C1-C2-C3-C4 176°; C10-C11-C12-C13 -163°; C10-C11-C14-C15 35°; C11-C17-N18-N19 -151°; C17-N18-N19-H42 146°", "delta_e_kj_per_mol": 11.77}
{"conformer": "5", "shape": "C1-C2-C3-C4 63°; C10-C11-C12-C13 64°; C10-C11-C14-C15 -166°; C11-C17-N18-N19 -125°; C17-N18-N19-H42 -81°", "delta_e_kj_per_mol": 13.72}

CC(=O)O/C=C\O[Si](C)(C)C

{"conformer": "1", "shape": "C1-C2-O4-C5 -180°; C2-O4-C5-C6 -177°; C5-C6-O7-Si8 45°; C6-O7-Si8-C9 146°", "delta_e_kj_per_mol": 0.00}
{"conformer": "2", "shape": "C1-C2-O4-C5 -179°; C2-O4-C5-C6 177°; C5-C6-O7-Si8 -90°; C6-O7-Si8-C9 -178°", "delta_e_kj_per_mol": 1.42}
{"conformer": "3", "shape": "C1-C2-O4-C5 -180°; C2-O4-C5-C6 180°; C5-C6-O7-Si8 180°; C6-O7-Si8-C9 -60°", "delta_e_kj_per_mol": 2.79}
{"conformer": "4", "shape": "C1-C2-O4-C5 -179°; C2-O4-C5-C6 -179°; C5-C6-O7-Si8 172°; C6-O7-Si8-C9 176°", "delta_e_kj_per_mol": 2.84}

NNCO[C@H]1[C@H](C(=O)O)CN[C@H]1O

{"conformer": "1", "shape": "H14-N1-N2-C3 -116°; N1-N2-C3-O4 -45°; N2-C3-O4-C5 -66°; C3-O4-C5-C6 113°; C5-C6-C7-O8 -91°", "delta_e_kj_per_mol": 0.00}
{"conformer": "2", "shape": "H14-N1-N2-C3 36°; N1-N2-C3-O4 75°; N2-C3-O4-C5 92°; C3-O4-C5-C6 -178°; C5-C6-C7-O8 -9°", "delta_e_kj_per_mol": 0.61}
{"conformer": "3", "shape": "H14-N1-N2-C3 -162°; N1-N2-C3-O4 68°; N2-C3-O4-C5 64°; C3-O4-C5-C6 158°; C5-C6-C7-O8 -3°", "delta_e_kj_per_mol": 0.95}
{"conformer": "4", "shape": "H14-N1-N2-C3 -159°; N1-N2-C3-O4 -65°; N2-C3-O4-C5 172°; C3-O4-C5-C6 77°; C5-C6-C7-O8 0°; hydrogen bond O13-H···O4 2.09 Å", "delta_e_kj_per_mol": 2.98}
{"conformer": "5", "shape": "H14-N1-N2-C3 -28°; N1-N2-C3-O4 48°; N2-C3-O4-C5 60°; C3-O4-C5-C6 75°; C5-C6-C7-O8 -121°", "delta_e_kj_per_mol": 3.38}

NNCO[C@H]1[C@H](O)NC[C@@H]1C(=O)O

{"conformer": "1", "shape": "H14-N1-N2-C3 -107°; N1-N2-C3-O4 -48°; N2-C3-O4-C5 -61°; C3-O4-C5-C6 105°; C5-C6-O7-H21 87°", "delta_e_kj_per_mol": 0.00}
{"conformer": "2", "shape": "H14-N1-N2-C3 -110°; N1-N2-C3-O4 -48°; N2-C3-O4-C5 -67°; C3-O4-C5-C6 102°; C5-C6-O7-H21 82°", "delta_e_kj_per_mol": 4.22}
{"conformer": "3", "shape": "H14-N1-N2-C3 -20°; N1-N2-C3-O4 52°; N2-C3-O4-C5 69°; C3-O4-C5-C6 145°; C5-C6-O7-H21 71°; hydrogen bond N2-H···O12 2.18 Å", "delta_e_kj_per_mol": 5.60}
{"conformer": "4", "shape": "H14-N1-N2-C3 86°; N1-N2-C3-O4 57°; N2-C3-O4-C5 -168°; C3-O4-C5-C6 170°; C5-C6-O7-H21 169°", "delta_e_kj_per_mol": 12.74}
{"conformer": "5", "shape": "H14-N1-N2-C3 62°; N1-N2-C3-O4 72°; N2-C3-O4-C5 -80°; C3-O4-C5-C6 109°; C5-C6-O7-H21 60°", "delta_e_kj_per_mol": 13.54}

NNCO[C@@H]1[C@H](C(=O)O)CN[C@H]1O

{"conformer": "1", "shape": "H14-N1-N2-C3 -89°; N1-N2-C3-O4 -58°; N2-C3-O4-C5 150°; C3-O4-C5-C6 -162°; C5-C6-C7-O8 32°", "delta_e_kj_per_mol": 0.00}
{"conformer": "2", "shape": "H14-N1-N2-C3 25°; N1-N2-C3-O4 -49°; N2-C3-O4-C5 -71°; C3-O4-C5-C6 -153°; C5-C6-C7-O8 -122°", "delta_e_kj_per_mol": 7.11}
{"conformer": "3", "shape": "H14-N1-N2-C3 88°; N1-N2-C3-O4 55°; N2-C3-O4-C5 -142°; C3-O4-C5-C6 -173°; C5-C6-C7-O8 52°", "delta_e_kj_per_mol": 16.19}
{"conformer": "4", "shape": "H14-N1-N2-C3 32°; N1-N2-C3-O4 -171°; N2-C3-O4-C5 -176°; C3-O4-C5-C6 -161°; C5-C6-C7-O8 -124°", "delta_e_kj_per_mol": 21.01}
{"conformer": "5", "shape": "H14-N1-N2-C3 84°; N1-N2-C3-O4 -179°; N2-C3-O4-C5 72°; C3-O4-C5-C6 -162°; C5-C6-C7-O8 -76°", "delta_e_kj_per_mol": 22.31}